Reaction enthalpies from bond strengths (calculated, isolated molecules, 298.15 K, bond dissociation enthalpies in kcal/mol, ±0.5 kcal/mol):

CC(C)c1nc(C(N)=O)cs1 + N -> NC(N)=O + CC(C)c1nccs1; broken C-C in CC(C)c1nc(C(N)=O)cs1 106.1, N-H in N 107.2; formed C-N in NC(N)=O 96.9, C-H in CC(C)c1nccs1 114.1; ΔH 213.3 - 211.0 = 2.3 kcal/mol

CC(C)c1nc(CO)cs1 + C -> CC + CCc1nc(CO)cs1; broken C-C in CC(C)c1nc(CO)cs1 75.3, C-H in C 104.7; formed C-C in CC 90.0, C-H in CCc1nc(CO)cs1 85.6; ΔH 180.0 - 175.6 = 4.4 kcal/mol